Bond strengths, computed (gas phase, 298.15 K, from a machine-learned potential, ±0.02 eV)

C#CCC(N)CCN

bond: radicals formed; bond dissociation enthalpy (eV)
C-C: C#C[CH2] + N[CH]CCN; 3.166
C-C: C#CCC([CH2])N + [CH2]N; 3.585
C-C: C#CC[CH]N + [CH2]CN; 3.629
C-N: C#CCC(N)C[CH2] + [NH2] (amino radical); 3.700
C-N: C#CC[CH]CCN + [NH2] (amino radical); 3.796
C-H: C#C[CH]C(N)CCN + [H] (hydrogen atom); 3.876
C-H: C#CC[C](N)CCN + [H] (hydrogen atom); 3.975
C-H: C#CCC(N)C[CH]N + [H] (hydrogen atom); 3.983
N-H: C#CCC(N)CC[NH] + [H] (hydrogen atom); 4.316
C-H: C#CCC(N)[CH]CN + [H] (hydrogen atom); 4.330
N-H: C#CCC([NH])CCN + [H] (hydrogen atom); 4.381
C-C: [C]#C + [CH2]C(N)CCN; 5.470
C-H: [C]#CCC(N)CCN + [H] (hydrogen atom); 5.744

NC(=O)C1CNC(=O)C1

C-C: N[C]=O + O=C1C[CH]CN1; 3.667
C-H: NC(=O)[C]1CNC(=O)C1 + [H] (hydrogen atom); 3.939
C-H: NC(=O)C1[CH]NC(=O)C1 + [H] (hydrogen atom); 4.041
C-H: NC(=O)C1[CH]C(=O)NC1 + [H] (hydrogen atom); 4.155
C-N: [NH2] (amino radical) + O=[C]C1CNC(=O)C1; 4.327
N-H: NC(=O)C1C[N]C(=O)C1 + [H] (hydrogen atom); 4.658
N-H: [NH]C(=O)C1CNC(=O)C1 + [H] (hydrogen atom); 4.872

NC1COC(S)C1

C-S: NC1C[CH]OC1 + [SH] (sulfanyl radical); 3.087
C-N: [NH2] (amino radical) + SC1C[CH]CO1; 3.681
S-H: NC1COC([S])C1 + [H] (hydrogen atom); 3.810
C-H: NC1CO[C](S)C1 + [H] (hydrogen atom); 3.994
C-H: N[C]1COC(S)C1 + [H] (hydrogen atom); 4.007
C-H: NC1[CH]OC(S)C1 + [H] (hydrogen atom); 4.110
C-H: NC1[CH]C(S)OC1 + [H] (hydrogen atom); 4.264
N-H: [NH]C1COC(S)C1 + [H] (hydrogen atom); 4.383